# Conformers (computed, gas phase, atoms numbered as in the SMILES, hydrogens last, from a machine-learned potential, ±0.1 kcal/mol)

## C#C[C@@H]1COC(=O)[C@@H]1C#N

conformer  shape                    relative energy (kcal/mol)
1          differs in other angles  0.00
2          differs in other angles  0.73

## C#C[C@@H]1COC(=O)[C@@H]1C(=O)OC

conformer  shape                                   relative energy (kcal/mol)
1          C6-C8-C9-O10 -47°; C8-C9-O11-C12 178°   0.00
2          C6-C8-C9-O10 132°; C8-C9-O11-C12 -178°  0.26
3          C6-C8-C9-O10 154°; C8-C9-O11-C12 -176°  2.69
4          C6-C8-C9-O10 -38°; C8-C9-O11-C12 1°     7.94

## C#C[C@@H]1COC(=O)[C@H]1C(=O)OC

conformer  shape                                    relative energy (kcal/mol)
1          C6-C8-C9-O10 85°; C8-C9-O11-C12 175°     0.00
2          C6-C8-C9-O10 94°; C8-C9-O11-C12 176°     0.71
3          C6-C8-C9-O10 -126°; C8-C9-O11-C12 -179°  2.20

## C#C[C@@H]1COC(=O)[C@H]1C(N)=O

conformer  shape                                                                   relative energy (kcal/mol)
1          C6-C8-C9-N10 -56°; C8-C9-N10-H17 174°; hydrogen bond N10-H···O7 2.27 Å  0.00
2          C6-C8-C9-N10 -51°; C8-C9-N10-H17 23°; hydrogen bond N10-H···O7 2.10 Å   0.04